**Proton affinities (calculated, gas phase, 298.15 K, ±0.5 kcal/mol)**

CC(C)C=NO

ion formed: atom | proton affinity (kcal/mol)
CC(C)C=[NH+]O: N | 205.7
CC(C)C=N[OH2+]: O | 183.0

C#CCC(N)CN(C)C

C#CCC(N)C[NH+](C)C: N | 237.5
C#CCC([NH3+])CN(C)C: N | 230.7

NCCC(=O)OCBr

[NH3+]CCC(=O)OCBr: N | 221.7

CC(C)(CN)CF

CC(C)(C[NH3+])CF: N | 223.7

C=CCCC(=O)N=[N+]=[N-]

C=CCCC(=[OH+])N=[N+]=[N-]: O | 202.2

Cc1nc(CN)cs1

Cc1[nH+]c(CN)cs1: N | 228.9
Cc1nc(C[NH3+])cs1: N | 225.1

OCCc1cncnn1

OCCc1cncn[nH+]1: N | 218.1
OCCc1cnc[nH+]n1: N | 215.1
OCCc1c[nH+]cnn1: N | 206.1

COCCc1nnon1

C[OH+]CCc1nnon1: O | 195.1
COCCc1non[nH+]1: N | 194.1
COCCc1nno[nH+]1: N | 191.1
COCCc1n[nH+]on1: N | 176.1